# Tautomers, computed (gas phase, 298.15 K, ±1.4 to 3 kJ/mol)

tautomer A: tautomer B; ΔH (A to B) (kJ/mol); ΔG (A to B) (kJ/mol)
COC(O)=c1ccc(=Cc2ccccc2)[nH]1: COC(=O)c1ccc(Cc2ccccc2)[nH]1; -172; -170
COC(=O)C1C=CC(Cc2ccccc2)=N1: COC(=O)c1ccc(Cc2ccccc2)[nH]1; -85; -85
COC(=O)C1C=CC(=Cc2ccccc2)N1: COC(=O)c1ccc(Cc2ccccc2)[nH]1; -93; -94
COC(O)=C1C=CC(Cc2ccccc2)=N1: COC(=O)c1ccc(Cc2ccccc2)[nH]1; -108; -109
C=CC(N)=CSC: C=CC(=N)CSC; 5; 6
O=CCC(O)=Cc1ccc([N+](=O)[O-])cc1: O=C(C=CO)Cc1ccc([N+](=O)[O-])cc1; -38; -35
O=CC=C(O)Cc1ccc([N+](=O)[O-])cc1: O=C(C=CO)Cc1ccc([N+](=O)[O-])cc1; -1; -1
O=[N+]([O-])c1ccc(C=C(O)C=CO)cc1: O=C(C=CO)Cc1ccc([N+](=O)[O-])cc1; -51; -50
O=CCC(=O)Cc1ccc([N+](=O)[O-])cc1: O=C(C=CO)Cc1ccc([N+](=O)[O-])cc1; -18; -12
CN(C)CN(C)C(O)C=S: CN(C)CN(C)C(=O)CS; -110; -113
CN(C)CN(C)C(O)=CS: CN(C)CN(C)C(=O)CS; -71; -75
O=CC(O)C=CC(O)C=O: O=CC(O)C=CC(=O)CO; -22; -23
O=C(C=CC(O)=CO)CO: O=CC(O)C=CC(=O)CO; 2; 3
O=CC(=O)CCC(=O)CO: O=CC(O)C=CC(=O)CO; 43; 44
OC=C(O)C=CC(O)=CO: O=CC(O)C=CC(=O)CO; -34; -33
NC1C(O)=NC1Cc1ccccc1: NC1C(=O)NC1Cc1ccccc1; -67; -69
NC1=C(Cc2ccccc2)NC1O: NC1C(=O)NC1Cc1ccccc1; -117; -118
NC1=C(O)NC1Cc1ccccc1: NC1C(=O)NC1Cc1ccccc1; -126; -125
N=C1C(O)NC1Cc1ccccc1: NC1C(=O)NC1Cc1ccccc1; -91; -94